Bond dissociation enthalpy by substituent, calculated (isolated molecules, 298.15 K, ±0.6 kcal/mol)

substituent	molecule	product	bond dissociation enthalpy (kcal/mol)
isopropyl	CC(C)CNS(=O)(=O)c1cccc(C(N)=O)c1	CC(C)C[N]S(=O)(=O)c1cccc(C(N)=O)c1 + [H]	100.9
methyl	CCNS(=O)(=O)c1cccc(C(N)=O)c1	CC[N]S(=O)(=O)c1cccc(C(N)=O)c1 + [H]	101.1
acetamido	CC(=O)NCNS(=O)(=O)c1cccc(C(N)=O)c1	CC(=O)NC[N]S(=O)(=O)c1cccc(C(N)=O)c1 + [H]	104.7
methylthio	CSCNS(=O)(=O)c1cccc(C(N)=O)c1	CSC[N]S(=O)(=O)c1cccc(C(N)=O)c1 + [H]	105.0
fluoro	NC(=O)c1cccc(S(=O)(=O)NCF)c1	NC(=O)c1cccc(S(=O)(=O)[N]CF)c1 + [H]	106.7

substituent	molecule	product	bond dissociation enthalpy (kcal/mol)
vinyl	C=Cc1ccnc(C(C)=O)n1	C=Cc1[c]cnc(C(C)=O)n1 + [H]	114.3
acetoxy	CC(=O)Oc1ccnc(C(C)=O)n1	CC(=O)Oc1[c]cnc(C(C)=O)n1 + [H]	114.7
acetamido	CC(=O)Nc1ccnc(C(C)=O)n1	CC(=O)Nc1[c]cnc(C(C)=O)n1 + [H]	115.3
formyl	CC(=O)c1nccc(C=O)n1	CC(=O)c1nc[c]c(C=O)n1 + [H]	116.6
carboxy	CC(=O)c1nccc(C(=O)O)n1	CC(=O)c1nc[c]c(C(=O)O)n1 + [H]	117.3

substituent	molecule	product	bond dissociation enthalpy (kcal/mol)
trimethylsilyl	C[Si](C)(C)C(=O)CCC(=O)Br	C[Si](C)(C)C(=O)[CH]CC(=O)Br + [H]	92.5
ethynyl	C#CC(=O)CCC(=O)Br	C#CC(=O)[CH]CC(=O)Br + [H]	93.5
methylsulfinyl	CS(=O)C(=O)CCC(=O)Br	CS(=O)C(=O)[CH]CC(=O)Br + [H]	94.3
methyl	CC(=O)CCC(=O)Br	CC(=O)[CH]CC(=O)Br + [H]	94.3
dimethylamino	CN(C)C(=O)CCC(=O)Br	CN(C)C(=O)[CH]CC(=O)Br + [H]	96.4